# Conformers (computed, gas phase, atoms numbered as in the SMILES, hydrogens last, ±0.1 kcal/mol)

## CO/C(CC(F)F)=N/CO

| conformer | shape | energy above the lowest (kcal/mol) |
| --- | --- | --- |
| 1 | C1-O2-C3-C4 -178°; O2-C3-C4-C5 69°; C3-C4-C5-F6 64°; C3-N8-C9-O10 -71°; N8-C9-O10-H19 -60° | 0.00 |
| 2 | C1-O2-C3-C4 178°; O2-C3-C4-C5 -85°; C3-C4-C5-F6 178°; C3-N8-C9-O10 140°; N8-C9-O10-H19 45° | 0.30 |
| 3 | C1-O2-C3-C4 -180°; O2-C3-C4-C5 55°; C3-C4-C5-F6 61°; C3-N8-C9-O10 63°; N8-C9-O10-H19 53° | 0.66 |
| 4 | C1-O2-C3-C4 -178°; O2-C3-C4-C5 85°; C3-C4-C5-F6 -59°; C3-N8-C9-O10 -75°; N8-C9-O10-H19 -58° | 1.47 |
| 5 | C1-O2-C3-C4 -179°; O2-C3-C4-C5 64°; C3-C4-C5-F6 -179°; C3-N8-C9-O10 -68°; N8-C9-O10-H19 -158° | 1.97 |

## CO/C(CC(F)F)=N\CO

| conformer | shape | energy above the lowest (kcal/mol) |
| --- | --- | --- |
| 1 | C1-O2-C3-C4 -1°; O2-C3-C4-C5 -169°; C3-C4-C5-F6 74°; C3-N8-C9-O10 -170°; N8-C9-O10-H19 -43° | 0.00 |
| 2 | C1-O2-C3-C4 -9°; O2-C3-C4-C5 -95°; C3-C4-C5-F6 64°; C3-N8-C9-O10 -167°; N8-C9-O10-H19 -37° | 0.17 |
| 3 | C1-O2-C3-C4 -7°; O2-C3-C4-C5 -96°; C3-C4-C5-F6 -178°; C3-N8-C9-O10 61°; N8-C9-O10-H19 -66° | 0.71 |
| 4 | C1-O2-C3-C4 -1°; O2-C3-C4-C5 -100°; C3-C4-C5-F6 64°; C3-N8-C9-O10 178°; N8-C9-O10-H19 180° | 2.76 |

## N[C@H](CF)CS

| conformer | shape | energy above the lowest (kcal/mol) |
| --- | --- | --- |
| 1 | H7-N1-C2-C3 180°; N1-C2-C3-F4 63°; N1-C2-C5-S6 -63°; C2-C5-S6-H14 -67° | 0.00 |
| 2 | H7-N1-C2-C3 78°; N1-C2-C3-F4 -176°; N1-C2-C5-S6 59°; C2-C5-S6-H14 78° | 0.04 |
| 3 | H7-N1-C2-C3 58°; N1-C2-C3-F4 -64°; N1-C2-C5-S6 -58°; C2-C5-S6-H14 -66° | 0.28 |
| 4 | H7-N1-C2-C3 177°; N1-C2-C3-F4 -62°; N1-C2-C5-S6 -173°; C2-C5-S6-H14 67° | 0.59 |
| 5 | H7-N1-C2-C3 63°; N1-C2-C3-F4 -64°; N1-C2-C5-S6 -60°; C2-C5-S6-H14 78° | 0.72 |

## C=CO[C@H](/C=C/CN)CC(C)=O

| conformer | shape | energy above the lowest (kcal/mol) |
| --- | --- | --- |
| 1 | C1-C2-O3-C4 2°; C2-O3-C4-C5 -161°; O3-C4-C5-C6 134°; C5-C6-C7-N8 124°; C6-C7-N8-H21 -66° | 0.00 |
| 2 | C1-C2-O3-C4 173°; C2-O3-C4-C5 -75°; O3-C4-C5-C6 -8°; C5-C6-C7-N8 119°; C6-C7-N8-H21 -55° | 0.40 |
| 3 | C1-C2-O3-C4 1°; C2-O3-C4-C5 -74°; O3-C4-C5-C6 148°; C5-C6-C7-N8 -109°; C6-C7-N8-H21 -174° | 0.49 |
| 4 | C1-C2-O3-C4 174°; C2-O3-C4-C5 -76°; O3-C4-C5-C6 -8°; C5-C6-C7-N8 -123°; C6-C7-N8-H21 -178° | 0.54 |
| 5 | C1-C2-O3-C4 8°; C2-O3-C4-C5 -82°; O3-C4-C5-C6 -3°; C5-C6-C7-N8 -117°; C6-C7-N8-H21 53° | 1.11 |

## CC(=O)/C=C/[C@H](O)c1ccc([N+](=O)[O-])cc1

| conformer | shape | energy above the lowest (kcal/mol) |
| --- | --- | --- |
| 1 | C1-C2-C4-C5 1°; C4-C5-C6-O7 -122°; C5-C6-O7-H23 58°; C5-C6-C8-C9 -67°; C10-C11-N12-O13 179° | 0.00 |
| 2 | C1-C2-C4-C5 -1°; C4-C5-C6-O7 -130°; C5-C6-O7-H23 -179°; C5-C6-C8-C9 86°; C10-C11-N12-O13 1° | 0.70 |
| 3 | C1-C2-C4-C5 -2°; C4-C5-C6-O7 6°; C5-C6-O7-H23 58°; C5-C6-C8-C9 -96°; C10-C11-N12-O13 0° | 0.86 |
| 4 | C1-C2-C4-C5 177°; C4-C5-C6-O7 -123°; C5-C6-O7-H23 52°; C5-C6-C8-C9 -80°; C10-C11-N12-O13 179° | 0.88 |

## CC(=O)/C=C\[C@H](O)c1ccc([N+](=O)[O-])cc1

| conformer | shape | energy above the lowest (kcal/mol) |
| --- | --- | --- |
| 1 | C1-C2-C4-C5 -159°; C4-C5-C6-O7 -74°; C5-C6-O7-H23 70°; C5-C6-C8-C9 118°; C10-C11-N12-O13 1°; hydrogen bond O7-H···O3 1.97 Å | 0.00 |
| 2 | C1-C2-C4-C5 167°; C4-C5-C6-O7 -145°; C5-C6-O7-H23 179°; C5-C6-C8-C9 78°; C10-C11-N12-O13 -1° | 1.00 |
| 3 | C1-C2-C4-C5 161°; C4-C5-C6-O7 58°; C5-C6-O7-H23 -59°; C5-C6-C8-C9 131°; C10-C11-N12-O13 180°; hydrogen bond O7-H···O3 1.82 Å | 1.33 |